# Conformers (computed, isolated molecules, atoms numbered as in the SMILES, hydrogens last, from a machine-learned potential, ±0.004 eV)

## CC(=O)C[C@@H](C=O)C(C)=O

conformer,shape,ΔE (eV)
1,C1-C2-C4-C5 180°; C2-C4-C5-C6 180°; C4-C5-C6-O7 -124°; C4-C5-C8-C9 141°,0.000
2,C1-C2-C4-C5 170°; C2-C4-C5-C6 -66°; C4-C5-C6-O7 -11°; C4-C5-C8-C9 -141°,0.023
3,C1-C2-C4-C5 156°; C2-C4-C5-C6 -61°; C4-C5-C6-O7 -13°; C4-C5-C8-C9 27°,0.044
4,C1-C2-C4-C5 -179°; C2-C4-C5-C6 74°; C4-C5-C6-O7 117°; C4-C5-C8-C9 173°,0.075

## CC(=O)C[C@@H](C=O)CBr

conformer,shape,ΔE (eV)
1,C1-C2-C4-C5 176°; C2-C4-C5-C6 165°; C4-C5-C6-O7 -16°; C4-C5-C8-Br9 -63°,0.000
2,C1-C2-C4-C5 -146°; C2-C4-C5-C6 69°; C4-C5-C6-O7 -8°; C4-C5-C8-Br9 -63°,0.015
3,C1-C2-C4-C5 -164°; C2-C4-C5-C6 -60°; C4-C5-C6-O7 154°; C4-C5-C8-Br9 61°,0.039
4,C1-C2-C4-C5 165°; C2-C4-C5-C6 168°; C4-C5-C6-O7 142°; C4-C5-C8-Br9 -53°,0.050
5,C1-C2-C4-C5 -179°; C2-C4-C5-C6 71°; C4-C5-C6-O7 119°; C4-C5-C8-Br9 66°,0.056